**Bond lengths and angles of OCc1cscc1C1CC1, computed (isolated molecules, atoms numbered as in the SMILES, hydrogens last)**

bond: length (Å)
O1-C2: 1.424
C2-C3: 1.496
C3:C4: 1.367
C4:S5: 1.710
S5:C6: 1.713
C6:C7: 1.367
C7-C8: 1.481
C8-C9: 1.502
C9-C10: 1.502
C7:C3: 1.436
C10-C8: 1.506

angle: value (degrees)
O1-C2-C3: 112.5
C2-C3-C4: 123.5
C2-C3-C7: 124.2
C4-C3-C7: 112.2
C3-C4-S5: 112.2
C4-S5-C6: 91.6
S5-C6-C7: 112.4
C6-C7-C8: 125.3
C6-C7-C3: 111.6
C8-C7-C3: 123.2
C7-C8-C9: 120.9
C7-C8-C10: 119.6
C9-C8-C10: 59.9
C8-C9-C10: 60.2